Calculated electron affinities of radicals (gas phase, 298.15 K, ±0.5 kcal/mol)

radical: anion; electron affinity (kcal/mol)
- [C]#Cc1ccccc1C: [C-]#Cc1ccccc1C; 73.5
- [C]#Cc1ccccc1C#C: [C-]#Cc1ccccc1C#C; 75.9